# Calculated conformers (isolated molecules, atoms numbered as in the SMILES, hydrogens last, from a machine-learned potential, ±0.004 eV)

## CS(=O)(=O)[C@@H](C=O)/C=C/S

conformer: shape, relative energy (eV)
- 1: C1-S2-C5-C6 -73°; S2-C5-C6-O7 104°; S2-C5-C8-C9 74°; C8-C9-S10-H18 -1°, 0.000
- 2: C1-S2-C5-C6 -72°; S2-C5-C6-O7 104°; S2-C5-C8-C9 73°; C8-C9-S10-H18 -180°, 0.009
- 3: C1-S2-C5-C6 65°; S2-C5-C6-O7 -95°; S2-C5-C8-C9 115°; C8-C9-S10-H18 4°, 0.046
- 4: C1-S2-C5-C6 -71°; S2-C5-C6-O7 91°; S2-C5-C8-C9 -111°; C8-C9-S10-H18 175°, 0.059
- 5: C1-S2-C5-C6 65°; S2-C5-C6-O7 -95°; S2-C5-C8-C9 110°; C8-C9-S10-H18 -168°, 0.062

## CS(=O)(=O)[C@@H](C=O)/C=C/[SiH3]

- 1: C1-S2-C5-C6 -72°; S2-C5-C6-O7 98°; S2-C5-C8-C9 79°, 0.000
- 2: C1-S2-C5-C6 65°; S2-C5-C6-O7 -97°; S2-C5-C8-C9 114°, 0.032
- 3: C1-S2-C5-C6 -68°; S2-C5-C6-O7 76°; S2-C5-C8-C9 -114°, 0.049
- 4: C1-S2-C5-C6 172°; S2-C5-C6-O7 129°; S2-C5-C8-C9 110°, 0.056

## CS(=O)(=O)[C@@H](C=O)/C=C/c1ccc(F)cc1

- 1: C1-S2-C5-C6 -73°; S2-C5-C6-O7 102°; S2-C5-C8-C9 76°; C8-C9-C10-C11 -11°, 0.000
- 2: C1-S2-C5-C6 -74°; S2-C5-C6-O7 102°; S2-C5-C8-C9 78°; C8-C9-C10-C11 178°, 0.001
- 3: C1-S2-C5-C6 65°; S2-C5-C6-O7 -96°; S2-C5-C8-C9 117°; C8-C9-C10-C11 15°, 0.044